Calculated proton affinities (isolated molecules, 298.15 K, machine-learned potential, ±0.02 eV):

COC(=O)c1ccc(S(C)(=O)=O)nn1

ion formed: atom, proton affinity (eV)
- COC(=O)c1ccc(S(C)(=O)=O)n[nH+]1: N, 9.248
- COC(=O)c1ccc(S(C)(=O)=O)[nH+]n1: N, 9.135
- COC(=[OH+])c1ccc(S(C)(=O)=O)nn1: O, 8.646
- COC(=O)c1ccc(S(C)(=O)=[OH+])nn1: O, 8.415

CC(=O)NC1(S)CCOC(C)C1N

- CC(=O)NC1(S)CCOC(C)C1[NH3+]: N, 10.012

CC(=O)CC(=O)C=CC(F)F

- CC(=O)CC(=[OH+])C=CC(F)F: O, 8.921
- CC(=[OH+])CC(=O)C=CC(F)F: O, 8.921

Sc1csc(S)n1

- Sc1csc(S)[nH+]1: N, 9.308
- Sc1nc([SH2+])cs1: S, 8.079
- Sc1csc([SH2+])n1: S, 7.735

c1coc(C2COO2)c1

- c1coc(C2C[OH+]O2)c1: O, 7.968

COP(=O)(COC(C)=O)OC

- COP(=[OH+])(COC(C)=O)OC: O, 9.415

CS(=O)C=CC=N

- CS(=O)C=CC=[NH2+]: N, 9.738
- CS(=[OH+])C=CC=N: O, 9.528